Geometry, calculated (isolated molecules, Å, at the energy minimum)

27
C8H14N2O3
H -3.238 -0.765 1.317
H 1.984 -1.204 -1.997
C 0.158 -0.871 0.943
H -0.336 1.581 2.785
N 0.993 1.296 -2.649
H 0.370 -1.190 1.965
C -2.300 -0.293 1.035
N 0.085 1.114 -0.456
C 1.159 0.642 -1.293
H 1.263 0.933 1.293
H -2.495 0.426 0.235
C -0.791 1.281 1.844
H 0.064 2.126 -0.492
H -1.454 -2.284 1.065
H 2.148 0.998 -0.966
C 1.214 -1.464 0.013
H 1.099 -2.548 -0.049
O 1.216 0.629 -3.643
O -1.835 0.396 2.185
H -1.204 2.175 1.357
H 0.231 -1.166 -1.903
C -1.266 -1.324 0.584
C 0.264 0.650 0.923
H -1.365 -1.476 -0.491
H 2.205 -1.274 0.434
C 1.146 -0.866 -1.393
O 0.685 2.478 -2.646
SMILES: O=[N+]([O-])[C@@H]1CC[C@@H]2CCOC[C@@H]2N1

27
C8H14N2O3
H -1.695 1.962 -2.083
C -0.108 -1.874 0.870
H 0.189 -2.890 1.114
C 0.791 -0.893 1.596
H 1.663 0.545 -0.581
C 0.320 2.187 -0.473
H -2.908 2.110 -0.797
H -1.114 -1.716 1.258
O 3.103 -0.398 1.258
H -0.104 -0.033 -2.052
C -1.764 0.269 -0.746
H -0.806 -2.278 -1.126
H -2.054 0.083 0.288
N 2.290 -1.303 1.354
H -2.440 -0.293 -1.394
C -1.904 1.755 -1.024
C 0.642 0.723 -0.216
N 0.544 0.441 1.216
H 0.712 -1.001 2.677
C -0.070 -1.640 -0.636
O 2.558 -2.492 1.318
H 0.911 -1.936 -1.018
H 0.924 2.832 0.166
H 0.568 2.413 -1.519
O -1.026 2.515 -0.213
H 1.103 1.089 1.751
C -0.323 -0.176 -0.989
SMILES: O=[N+]([O-])[C@@H]1CC[C@H]2CCOC[C@H]2N1

28
C9H17NO
H 0.322 -0.962 -2.939
H 0.400 2.446 0.233
C 1.113 0.536 2.034
H -1.331 -0.477 -3.320
N 0.334 2.179 -3.130
C -0.071 0.495 1.065
H 2.007 0.926 1.545
H -0.681 2.488 1.631
H 1.345 -0.448 2.441
H 0.333 -2.222 0.638
H 1.070 0.382 -0.733
H 0.878 1.191 2.874
C 0.324 -0.249 -0.237
C -0.859 -0.440 -1.202
H 1.924 -1.441 0.587
H -1.030 -1.192 2.067
H -1.295 2.007 0.055
H -1.509 0.389 2.669
H 1.733 -3.036 -1.041
C -1.257 -0.169 1.767
C -0.435 1.941 0.720
C -0.021 1.093 -2.952
C 0.994 -1.588 0.038
H -1.279 -1.439 -1.078
C -0.476 -0.271 -2.676
H -1.653 0.269 -0.977
H -2.144 -0.189 1.134
O 1.265 -2.219 -1.213
SMILES: CC(C)(C)[C@@H](CO)CCC#N

24
C7H13BrO2S
H -3.420 -1.537 -1.857
H 2.939 -0.026 -0.730
C 2.089 1.063 0.943
O -1.789 0.872 -1.858
H 0.706 0.663 -1.511
C -2.379 -1.650 -1.558
C 0.811 -0.182 -0.833
Br 0.968 -1.741 -2.014
H 2.034 2.006 0.393
C 2.105 -0.105 -0.034
H 0.857 1.784 2.568
H -0.444 -1.215 0.599
H -2.289 -2.439 -0.816
C 0.892 0.946 1.872
H 2.231 -1.041 0.515
C -0.402 0.905 1.073
O -2.989 0.126 0.188
S -1.986 -0.096 -0.816
H -1.268 0.810 1.723
H -0.518 1.841 0.519
H 0.983 0.036 2.472
H 3.023 1.075 1.507
C -0.414 -0.261 0.067
H -1.741 -1.833 -2.413
SMILES: CS(=O)(=O)[C@@H]1CCCC[C@H]1Br

23
C7H14ClN
H 1.154 0.253 2.918
H -0.576 -0.274 1.350
H 2.495 2.216 2.885
H -3.473 -0.931 -2.546
H -1.239 1.315 -0.462
H -0.163 0.488 -1.574
C -0.794 0.343 -0.695
H 3.598 1.506 1.927
H -2.002 -0.043 -3.149
Cl 2.323 1.086 -0.456
C -2.422 -0.719 -2.419
H -2.581 -0.847 -0.228
C -1.874 -0.652 -1.024
C -1.538 -1.823 -1.903
H 2.363 -0.543 1.923
C 1.141 0.868 0.888
H -0.529 -1.874 -2.289
N 2.907 1.324 2.644
C 0.064 -0.116 0.476
H 0.715 1.860 1.044
H 0.527 -1.077 0.243
H -1.992 -2.778 -1.689
C 1.896 0.420 2.133
SMILES: NC[C@@H](Cl)CCC1CC1

33
C11H13F3N4OS
S 0.187 -3.364 1.999
N -1.065 1.638 -2.031
H -2.540 2.704 0.654
C 1.406 -1.063 1.422
C 2.855 -1.442 1.083
H 1.327 0.013 1.574
H 3.049 -2.460 1.429
H -0.746 -3.179 -0.208
C -2.388 3.259 -1.521
N -1.358 1.578 -0.712
C -3.224 4.467 -1.765
C 0.566 -1.468 0.163
F -2.511 5.470 -2.275
N -1.689 2.657 -2.524
O -1.159 0.544 1.318
C 0.838 -1.794 2.634
H 1.653 -3.141 -0.608
C 1.589 -2.070 -0.810
H -1.417 -1.960 0.899
H 2.940 -0.380 -0.801
H 3.775 -1.932 -0.852
C -0.843 0.546 0.151
N -0.042 -0.307 -0.491
H 0.024 -1.230 3.085
H 1.595 -2.004 3.387
H 3.572 -0.778 1.563
H 0.084 -0.161 -1.481
H 1.290 -1.943 -1.852
F -3.762 4.890 -0.616
F -4.222 4.217 -2.612
C 2.913 -1.411 -0.440
C -2.188 2.580 -0.353
C -0.510 -2.477 0.591
SMILES: O=C(N[C@@]12CCC[C@@H]1CSC2)n1cc(C(F)(F)F)nn1